# Bond dissociation enthalpy by substituent (calculated, gas phase, 298.15 K, ±2 kJ/mol)

substituent	molecule	product	bond dissociation enthalpy (kJ/mol)
acetoxy	CC(=O)CS(=O)(=O)NCOC(C)=O	[CH2]C(C)=O + CC(=O)OCN[S](=O)=O	283
isopropyl	CC(=O)CS(=O)(=O)NCC(C)C	[CH2]C(C)=O + CC(C)CN[S](=O)=O	284
trifluoromethyl	CC(=O)CS(=O)(=O)NCC(F)(F)F	[CH2]C(C)=O + O=[S](=O)NCC(F)(F)F	284
benzyl	CC(=O)CS(=O)(=O)NCCc1ccccc1	[CH2]C(C)=O + O=[S](=O)NCCc1ccccc1	285
formyl	CC(=O)CS(=O)(=O)NCC=O	[CH2]C(C)=O + O=CCN[S](=O)=O	285
mercapto	CC(=O)CS(=O)(=O)NCS	[CH2]C(C)=O + O=[S](=O)NCS	285
H	CNS(=O)(=O)CC(C)=O	CN[S](=O)=O + [CH2]C(C)=O	286
methylthio	CSCNS(=O)(=O)CC(C)=O	CSCN[S](=O)=O + [CH2]C(C)=O	286
dimethylamino	CC(=O)CS(=O)(=O)NCN(C)C	[CH2]C(C)=O + CN(C)CN[S](=O)=O	286
methoxycarbonyl	COC(=O)CNS(=O)(=O)CC(C)=O	COC(=O)CN[S](=O)=O + [CH2]C(C)=O	286
vinyl	C=CCNS(=O)(=O)CC(C)=O	C=CCN[S](=O)=O + [CH2]C(C)=O	286
methoxy	COCNS(=O)(=O)CC(C)=O	COCN[S](=O)=O + [CH2]C(C)=O	286
tert-butyl	CC(=O)CS(=O)(=O)NCC(C)(C)C	[CH2]C(C)=O + CC(C)(C)CN[S](=O)=O	287
acetamido	CC(=O)CS(=O)(=O)NCNC(C)=O	[CH2]C(C)=O + CC(=O)NCN[S](=O)=O	288
chloro	CC(=O)CS(=O)(=O)NCCl	[CH2]C(C)=O + O=[S](=O)NCCl	289
methylsulfonyl	CC(=O)CS(=O)(=O)NCS(C)(=O)=O	[CH2]C(C)=O + CS(=O)(=O)CN[S](=O)=O	289
fluoro	CC(=O)CS(=O)(=O)NCF	[CH2]C(C)=O + O=[S](=O)NCF	289
carbamoyl	CC(=O)CS(=O)(=O)NCC(N)=O	[CH2]C(C)=O + NC(=O)CN[S](=O)=O	290
cyano	CC(=O)CS(=O)(=O)NCC#N	[CH2]C(C)=O + N#CCN[S](=O)=O	294
hydroxy	CC(=O)CS(=O)(=O)NCO	[CH2]C(C)=O + O=[S](=O)NCO	295